Electron affinities of radicals, computed (gas phase, 298.15 K, ±0.02 eV):

radical: anion | electron affinity (eV)
- O=C([N]CF)NCF: O=C([N-]CF)NCF | 3.202